Conformers (calculated, isolated molecules, atoms numbered as in the SMILES, hydrogens last, from a machine-learned potential, ±0.004 eV)

NC(=O)[C@@H]1C[C@H]([N+](=O)[O-])CO1

conformer  shape                                                   energy above the lowest (eV)
1          H12-N1-C2-O3 177°; N1-C2-C4-C5 111°; C5-C6-N7-O8 66°    0.000
2          H12-N1-C2-O3 -175°; N1-C2-C4-C5 123°; C5-C6-N7-O8 -54°  0.051
3          H12-N1-C2-O3 -2°; N1-C2-C4-C5 138°; C5-C6-N7-O8 35°     0.068
4          H12-N1-C2-O3 173°; N1-C2-C4-C5 -98°; C5-C6-N7-O8 -164°  0.167

NC(=O)[C@@H]1CO[C@H](Br)C1

conformer  shape                                energy above the lowest (eV)
1          H10-N1-C2-O3 8°; N1-C2-C4-C5 166°    0.000
2          H10-N1-C2-O3 174°; N1-C2-C4-C5 -98°  0.001
3          H10-N1-C2-O3 2°; N1-C2-C4-C5 -51°    0.009
4          H10-N1-C2-O3 -159°; N1-C2-C4-C5 19°  0.047

NC(=O)[C@@H]1CO[C@@H](C(=O)OO)C1

conformer  shape                                                                                                                                                          energy above the lowest (eV)
1          H13-N1-C2-O3 6°; N1-C2-C4-C5 42°; O6-C7-C8-O9 42°; C7-C8-O10-O11 -176°; C8-O10-O11-H19 -3°; hydrogen bond N1-H···O6 2.13 Å; hydrogen bond O11-H···O9 1.86 Å    0.000
2          H13-N1-C2-O3 0°; N1-C2-C4-C5 -112°; O6-C7-C8-O9 42°; C7-C8-O10-O11 -176°; C8-O10-O11-H19 -4°; hydrogen bond O11-H···O9 1.85 Å                                  0.009
3          H13-N1-C2-O3 175°; N1-C2-C4-C5 39°; O6-C7-C8-O9 -159°; C7-C8-O10-O11 176°; C8-O10-O11-H19 1°; hydrogen bond N1-H···O6 2.14 Å; hydrogen bond O11-H···O9 1.85 Å  0.024
4          H13-N1-C2-O3 -4°; N1-C2-C4-C5 -78°; O6-C7-C8-O9 45°; C7-C8-O10-O11 -176°; C8-O10-O11-H19 -3°; hydrogen bond O11-H···O9 1.85 Å                                  0.036